## Enthalpies of isomers (computed, gas phase, 298.15 K)

### C8H14F2N2O (±0.6 kcal/mol)

| isomer | relative enthalpy (kcal/mol) |
| --- | --- |
| C[C@@H]1CCNC[C@H]1/C(=N\O)C(F)F | 9.6 |
| C=CN1CC[C@@H](N(C)C(F)F)OC1 | 0.0 |

### C14H12N2O (±0.3 kcal/mol)

| isomer | relative enthalpy (kcal/mol) |
| --- | --- |
| C=C(CC#N)CO/C=C/c1ccc(C#N)cc1 | 0.6 |
| C=C(CC#N)CO/C=C\c1ccc(C#N)cc1 | 0.0 |